Bond dissociation enthalpy by substituent (computed, gas phase, 298.15 K, machine-learned potential, ±0.4 kcal/mol):

| substituent | molecule | product | bond dissociation enthalpy (kcal/mol) |
| --- | --- | --- | --- |
| silyl | NC(=O)C(Br)C[SiH3] | NC(=O)[C](Br)C[SiH3] + [H] | 89.4 |
| bromo | NC(=O)C(Br)CBr | NC(=O)[C](Br)CBr + [H] | 90.0 |
| H | CC(Br)C(N)=O | C[C](Br)C(N)=O + [H] | 90.9 |
| 4-(trifluoromethyl)phenyl | NC(=O)C(Br)Cc1ccc(C(F)(F)F)cc1 | NC(=O)[C](Br)Cc1ccc(C(F)(F)F)cc1 + [H] | 91.3 |
| benzyl | NC(=O)C(Br)CCc1ccccc1 | NC(=O)[C](Br)CCc1ccccc1 + [H] | 91.4 |
| methyl | CCC(Br)C(N)=O | CC[C](Br)C(N)=O + [H] | 91.4 |
| hydroxy | NC(=O)C(Br)CO | NC(=O)[C](Br)CO + [H] | 93.3 |